**Conformers of C=COC/C=C\OC (calculated, gas phase, atoms numbered as in the SMILES, hydrogens last, ±0.1 kcal/mol)**

conformer  shape                                                                    relative energy (kcal/mol)
1          C1-C2-O3-C4 1°; C2-O3-C4-C5 78°; O3-C4-C5-C6 -126°; C5-C6-O7-C8 166°     0.00
2          C1-C2-O3-C4 0°; C2-O3-C4-C5 -179°; O3-C4-C5-C6 -128°; C5-C6-O7-C8 163°   0.30
3          C1-C2-O3-C4 -1°; C2-O3-C4-C5 78°; O3-C4-C5-C6 133°; C5-C6-O7-C8 -164°    1.12
4          C1-C2-O3-C4 171°; C2-O3-C4-C5 -70°; O3-C4-C5-C6 111°; C5-C6-O7-C8 -178°  1.62